Enthalpies of isomers (computed, isolated molecules, 298.15 K):

C12H12N2 (±0.2 kcal/mol)

isomer: ΔH relative to the lowest isomer listed (kcal/mol)
C#CC/C=C/C=N/c1ccc(N)cc1: 0.0
C#CC/C=C\C=N\c1ccc(N)cc1: 2.3
C#CC/C=C/C=N\c1ccc(N)cc1: 3.1
C#CC/C=C\C=N/c1ccc(N)cc1: 5.6

C17H29N2PS2 (±0.3 kcal/mol)

Cc1c(CCC[C@@H]2S[C@@](C)(CN)S[C@H]2C)cncc1P(C)C: 0.0
Cc1c(CCC[C@@H]2S[C@](C)(CN)S[C@H]2C)cncc1P(C)C: 1.1
Cc1c(CCC[C@@H]2S[C@@](C)(CN)S[C@@H]2C)cncc1P(C)C: 1.2
Cc1c(CCC[C@@H]2S[C@](C)(CN)S[C@@H]2C)cncc1P(C)C: 2.1

C9H13N3O (±0.6 kcal/mol)

CC(=O)Nc1cccnc1N(C)C: 0.0
C=Cc1nc(N(C)C)c(C(C)=O)[nH]1: 16.5
CCc1ccc(N(C)C(C)=O)nn1: 18.7
CN[C@@H]1C[C@@H]1[C@@H](O)c1cncnc1: 37.5
C(=N\c1ccno1)/[C@@H]1CCCCN1: 50.7

C12H18N4O4S (±0.3 kcal/mol)

C=CNN[C@@]12CCS[C@](NC(C)=O)(C(=O)C=O)[C@]1(O)NC2: 0.0
C=CNN[C@@]12CCS[C@@](NC(C)=O)(C(=O)C=O)[C@]1(O)NC2: 0.4
C=CNN[C@@]12CCS[C@@](NC(C)=O)(C(=O)C=O)[C@@]1(O)NC2: 11.2
C=CNN[C@@]12CCS[C@](NC(C)=O)(C(=O)C=O)[C@@]1(O)NC2: 13.6

C8H15OP (±0.2 kcal/mol)

C=C[C@@H](O/C=C\C)P(C)C: 0.0
C=C[C@@H](O/C=C/C)P(C)C: 0.4

C5H12N2O3S (±0.5 kcal/mol)

CS(=O)(=O)C[C@@H](N)CC(N)=O: 0.0
CCNC(=O)[C@@H](N)S(C)(=O)=O: 5.9
NS(=O)(=O)[C@@H]1CN[C@H]1CCO: 36.8
CS(=O)(=O)[C@@H](O)N1CC[C@H]1N: 40.0
CN(C)[C@@H](CS(C)(=O)=O)N=O: 83.3
CN(C)C[C@@H](N=O)S(C)(=O)=O: 88.1